Reaction enthalpies from bond strengths, calculated (gas phase, 298.15 K, bond dissociation enthalpies in kcal/mol, from a machine-learned potential, ±0.5 kcal/mol)

COC(=O)C(C)CN + OO → NCO + COC(=O)C(C)O: ΔH -55.7 kcal/mol
  broken: C-C in COC(=O)C(C)CN 76.1, O-O in OO 50.1
  formed: C-O in NCO 92.4, C-O in COC(=O)C(C)O 89.5

NC(=S)NCl + F → NC(=S)NF + Cl: ΔH 24.4 kcal/mol
  broken: N-Cl in NC(=S)NCl 51.4, F-H in F 136.3
  formed: N-F in NC(=S)NF 60.3, Cl-H in Cl 103.0

NC(=O)c1ccco1 + ClCl → Cl + NC(=O)c1cc(Cl)co1: ΔH -25.4 kcal/mol
  broken: H-C in NC(=O)c1ccco1 120.2, Cl-Cl in ClCl 57.8
  formed: H-Cl in Cl 103.0, C-Cl in NC(=O)c1cc(Cl)co1 100.4

CC1CC(N)C(=O)O1 + N → NN + CC1CCC(=O)O1: ΔH 28.3 kcal/mol
  broken: N-C in CC1CC(N)C(=O)O1 81.9, N-H in N 107.2
  formed: N-N in NN 65.4, C-H in CC1CCC(=O)O1 95.4